Bonds broken and formed, calculated (isolated molecules, 298.15 K, bond dissociation enthalpies in kJ/mol, ±2 kJ/mol):

CCCOC(=O)C(O)Cc1ccccc1 + [H][H] (hydrogen) -> O=CC(O)Cc1ccccc1 + CCCO (1-propanol); broken C-O in CCCOC(=O)C(O)Cc1ccccc1 430.6, H-H in [H][H] (hydrogen) 435.4; formed C-H in O=CC(O)Cc1ccccc1 381.4, O-H in CCCO (1-propanol) 437.6; ΔH 866.0 - 819.0 = 47.0 kJ/mol

CC(C)CF + F (hydrogen fluoride) -> CC(C)(F)CF + [H][H] (hydrogen); broken C-H in CC(C)CF 406.0, F-H in F (hydrogen fluoride) 570.3; formed C-F in CC(C)(F)CF 481.6, H-H in [H][H] (hydrogen) 435.4; ΔH 976.3 - 917.0 = 59.3 kJ/mol

Cc1c[nH]c(CN)n1 + OO (hydrogen peroxide) -> O (water) + NCc1nc(CO)c[nH]1; broken H-C in Cc1c[nH]c(CN)n1 378.7, O-O in OO (hydrogen peroxide) 209.5; formed H-O in O (water) 496.4, C-O in NCc1nc(CO)c[nH]1 348.6; ΔH 588.2 - 845.0 = -256.8 kJ/mol